Effects of one substituent (calculated, isolated molecules, 298.15 K, machine-learned potential, ±2 kJ/mol):

Bond dissociation enthalpy:

| substituent | molecule | product | bond dissociation enthalpy (kJ/mol) |
| --- | --- | --- | --- |
| amino | N#CC(N)C(=O)OCN | N#C[CH]N + NCO[C]=O | 304.4 |
| cyclopropyl | N#CC(N)C(=O)OCC1CC1 | N#C[CH]N + O=[C]OCC1CC1 | 305.5 |
| vinyl | C=CCOC(=O)C(N)C#N | C=CCO[C]=O + N#C[CH]N | 305.7 |
| H | COC(=O)C(N)C#N | CO[C]=O + N#C[CH]N | 306.3 |
| mercapto | N#CC(N)C(=O)OCS | N#C[CH]N + O=[C]OCS | 306.7 |
| acetamido | CC(=O)NCOC(=O)C(N)C#N | CC(=O)NCO[C]=O + N#C[CH]N | 306.8 |
| cyano | N#CCOC(=O)C(N)C#N | N#CCO[C]=O + N#C[CH]N | 307.7 |
| acetyl | CC(=O)COC(=O)C(N)C#N | CC(=O)CO[C]=O + N#C[CH]N | 312.1 |

| substituent | molecule | product | bond dissociation enthalpy (kJ/mol) |
| --- | --- | --- | --- |
| methyl | CCCCC[N+](=O)[O-] | [CH2]CC + [CH2]C[N+](=O)[O-] | 380.4 |
| cyclopropyl | O=[N+]([O-])CCCCC1CC1 | [CH2]C[N+](=O)[O-] + [CH2]CC1CC1 | 380.8 |
| trifluoromethyl | O=[N+]([O-])CCCCC(F)(F)F | [CH2]C[N+](=O)[O-] + [CH2]CC(F)(F)F | 380.8 |
| benzyl | O=[N+]([O-])CCCCCc1ccccc1 | [CH2]C[N+](=O)[O-] + [CH2]CCc1ccccc1 | 382.1 |
| acetyl | CC(=O)CCCC[N+](=O)[O-] | [CH2]CC(C)=O + [CH2]C[N+](=O)[O-] | 383.1 |
| amino | NCCCC[N+](=O)[O-] | [CH2]CN + [CH2]C[N+](=O)[O-] | 384.4 |
| dimethoxyphosphoryl | COP(=O)(CCCC[N+](=O)[O-])OC | [CH2]CP(=O)(OC)OC + [CH2]C[N+](=O)[O-] | 385.6 |
| ethynyl | C#CCCCC[N+](=O)[O-] | C#CC[CH2] + [CH2]C[N+](=O)[O-] | 386.4 |

Proton affinity:

| substituent | molecule | product | proton affinity (kJ/mol) |
| --- | --- | --- | --- |
| nitro | Nc1ccc([N+](=O)[O-])nn1 | Nc1ccc([N+](=O)[O-])n[nH+]1 | 886.7 |
| fluoro | Nc1ccc(F)nn1 | Nc1ccc(F)n[nH+]1 | 919.8 |
| bromo | Nc1ccc(Br)nn1 | Nc1ccc(Br)n[nH+]1 | 926.8 |
| ethynyl | C#Cc1ccc(N)nn1 | C#Cc1ccc(N)[nH+]n1 | 939.5 |
| mercapto | Nc1ccc(S)nn1 | Nc1ccc(S)n[nH+]1 | 943.8 |
| ethyl | CCc1ccc(N)nn1 | CCc1ccc(N)[nH+]n1 | 963.5 |
| isopropyl | CC(C)c1ccc(N)nn1 | CC(C)c1ccc(N)[nH+]n1 | 966.5 |
| aminomethyl | NCc1ccc(N)nn1 | NCc1ccc(N)[nH+]n1 | 966.8 |